Reaction energies, calculated (isolated molecules, 298.15 K, machine-learned potential, ±3 kJ/mol)

reaction	type	ΔH (kJ/mol)
COC(=O)CNC(=O)c1ccc([N+](=O)[O-])c(C#N)c1 + O → COC(=O)CNC(=O)c1cccc(C#N)c1 + O[N+](=O)[O-]	reverse of the nitration of the aromatic ring with nitric acid	95.3
CCNC(=O)c1cccc(C#N)c1 + COC=O → COC(=O)CNC(=O)c1cccc(C#N)c1 + C	reverse of the exchange of groups with methane	-37.9
COC(=O)C(Cl)NC(=O)c1cccc(C#N)c1 + Cl → COC(=O)CNC(=O)c1cccc(C#N)c1 + ClCl	reverse of the chlorination of a saturated carbon	110.5
COC(=O)CNC(=O)c1cccc(C#N)c1[N+](=O)[O-] + O → COC(=O)CNC(=O)c1cccc(C#N)c1 + O[N+](=O)[O-]	reverse of the nitration of the aromatic ring with nitric acid	80.0
CSc1cc([N+](=O)[O-])c[nH]1 + O → CSc1ccc[nH]1 + O[N+](=O)[O-]	reverse of the nitration of the aromatic ring with nitric acid	130.1
CS(=O)c1ccc[nH]1 + O → CSc1ccc[nH]1 + OO	reverse of the oxidation of the sulfur atom with hydrogen peroxide	220.4
CSc1[nH]ccc1[N+](=O)[O-] + O → CSc1ccc[nH]1 + O[N+](=O)[O-]	reverse of the nitration of the aromatic ring with nitric acid	132.6
ClCSc1ccc[nH]1 + Cl → CSc1ccc[nH]1 + ClCl	reverse of the chlorination of a saturated carbon	126.5
O=C(OCCl)c1cncnc1 + Cl → COC(=O)c1cncnc1 + ClCl	reverse of the chlorination of a saturated carbon	114.9
COC(=O)c1cnc([N+](=O)[O-])nc1 + O → COC(=O)c1cncnc1 + O[N+](=O)[O-]	reverse of the nitration of the aromatic ring with nitric acid	99.8
COC(=O)c1cncnc1Cl + Cl → COC(=O)c1cncnc1 + ClCl	reverse of the chlorination of the aromatic ring	108.8
CO + O=C(O)c1cncnc1 → COC(=O)c1cncnc1 + O	reverse of the hydrolysis of the C(=O)-O bond	-22.3